## Deprotonation enthalpies of CC(C)c1ccc2ccc(N)cc2n1, calculated (gas phase, 298.15 K, machine-learned potential, ±0.6 kcal/mol)

ion formed: atom, deprotonation enthalpy (kcal/mol)
CC(C)c1ccc2ccc([NH-])cc2n1: N, 356.4